Computed conformers (isolated molecules, atoms numbered as in the SMILES, hydrogens last, machine-learned potential, ±0.1 kcal/mol)

CSCC(=O)/C=C(\O)c1ccc(C#N)cc1:

{"conformer": "1", "shape": "C1-S2-C3-C4 -66°; S2-C3-C4-O5 103°; C3-C4-C6-C7 179°; C6-C7-O8-H23 0°; C6-C7-C9-C10 18°; hydrogen bond O8-H···O5 1.64 Å", "relative_energy_kcal_per_mol": 0.00}
{"conformer": "2", "shape": "C1-S2-C3-C4 63°; S2-C3-C4-O5 -109°; C3-C4-C6-C7 -180°; C6-C7-O8-H23 0°; C6-C7-C9-C10 -22°; hydrogen bond O8-H···O5 1.65 Å", "relative_energy_kcal_per_mol": 0.01}
{"conformer": "3", "shape": "C1-S2-C3-C4 61°; S2-C3-C4-O5 -112°; C3-C4-C6-C7 -179°; C6-C7-O8-H23 0°; C6-C7-C9-C10 -18°; hydrogen bond O8-H···O5 1.64 Å", "relative_energy_kcal_per_mol": 0.01}

CSCC(=O)/C=C(/O)c1ccc(Cl)cc1:

{"conformer": "1", "shape": "C1-S2-C3-C4 67°; S2-C3-C4-O5 -101°; C3-C4-C6-C7 178°; C6-C7-O8-H22 -170°; C6-C7-C9-C10 -130°", "relative_energy_kcal_per_mol": 0.00}
{"conformer": "2", "shape": "C1-S2-C3-C4 68°; S2-C3-C4-O5 -100°; C3-C4-C6-C7 173°; C6-C7-O8-H22 -171°; C6-C7-C9-C10 -129°", "relative_energy_kcal_per_mol": 0.01}
{"conformer": "3", "shape": "C1-S2-C3-C4 -62°; S2-C3-C4-O5 105°; C3-C4-C6-C7 179°; C6-C7-O8-H22 -170°; C6-C7-C9-C10 54°", "relative_energy_kcal_per_mol": 0.04}
{"conformer": "4", "shape": "C1-S2-C3-C4 69°; S2-C3-C4-O5 -96°; C3-C4-C6-C7 -167°; C6-C7-O8-H22 -169°; C6-C7-C9-C10 -131°", "relative_energy_kcal_per_mol": 0.07}
{"conformer": "5", "shape": "C1-S2-C3-C4 67°; S2-C3-C4-O5 -93°; C3-C4-C6-C7 9°; C6-C7-O8-H22 179°; C6-C7-C9-C10 -89°", "relative_energy_kcal_per_mol": 0.97}